## Computed geometry (gas phase, Å, at the energy minimum)

19
C7H7NO4
H 0.35 -2.30 2.36
C -1.25 1.25 -0.74
C 1.53 -1.09 0.28
O -1.35 2.28 -1.56
O 0.63 -2.90 1.66
N 3.70 -1.95 2.80
H 2.39 -0.61 -0.16
C 2.86 -2.14 2.02
H -2.98 3.21 -0.68
H -2.59 3.65 -2.37
C 0.32 -0.55 0.11
O -2.16 0.78 -0.09
O 1.09 1.26 -1.23
H -3.37 2.09 -1.99
H 2.12 -3.13 0.35
C -2.67 2.84 -1.65
H -0.57 -1.00 0.53
C 0.18 0.69 -0.67
C 1.77 -2.36 1.04
SMILES: COC(=O)C(=O)/C=C/[C@H](O)C#N